Tautomers (calculated, isolated molecules, 298.15 K, from a machine-learned potential, ±0.7 kcal/mol)

tautomer A: tautomer B | ΔH (A to B) (kcal/mol) | ΔG (A to B) (kcal/mol) | B at equilibrium (%)
CC(C)(C)C(S)NC(=O)c1ccccc1: CC(C)(C)C(S)N=C(O)c1ccccc1 | 10.4 | 11.0 | <1